Enthalpies of homolysis, computed (isolated molecules, 298.15 K, from a machine-learned potential, ±0.5 kcal/mol)

OC(O)CCl

bond: radicals formed, enthalpy of homolysis (kcal/mol)
O-H: [O]C(O)CCl + [H], 108.1
C-H: OC(O)[CH]Cl + [H], 99.7
C-O: [OH] + O[CH]CCl, 97.6
C-H: O[C](O)CCl + [H], 94.0
C-C: O[CH]O + [CH2]Cl, 89.6
C-Cl: [CH2]C(O)O + [Cl], 85.3

OCC(O)CC1CCC1

O-H: [O]CC(O)CC1CCC1 + [H], 105.9
O-H: [O]C(CO)CC1CCC1 + [H], 105.7
C-H: OCC(O)CC1[CH]CC1 + [H], 100.3
C-H: OCC(O)CC1C[CH]C1 + [H], 100.1
C-H: OCC(O)[CH]C1CCC1 + [H], 99.3
C-O: OC[CH]CC1CCC1 + [OH], 97.6
C-H: OCC(O)C[C]1CCC1 + [H], 97.5
C-O: [OH] + [CH2]C(O)CC1CCC1, 96.0
C-H: O[CH]C(O)CC1CCC1 + [H], 95.9
C-H: OC[C](O)CC1CCC1 + [H], 94.1
C-C: [CH2]C(O)CO + [CH]1CCC1, 90.5
C-C: [CH2]O + O[CH]CC1CCC1, 85.3
C-C: O[CH]CO + [CH2]C1CCC1, 85.1

SN1CCC(Br)CC1

C-H: SN1C[CH]C(Br)CC1 + [H], 98.6
C-H: SN1CC[C](Br)CC1 + [H], 97.7
C-H: SN1[CH]CC(Br)CC1 + [H], 93.7
C-Br: SN1CC[CH]CC1 + [Br], 71.7
S-H: [S]N1CCC(Br)CC1 + [H], 71.0
N-S: [SH] + BrC1CC[N]CC1, 63.1

Cn1ccc(C(N)=O)n1

C-H: Cn1c[c]c(C(N)=O)n1 + [H], 122.3
C-H: Cn1[c]cc(C(N)=O)n1 + [H], 119.7
N-H: Cn1ccc(C([NH])=O)n1 + [H], 115.1
C-C: Cn1cc[c]n1 + N[C]=O, 108.8
C-N: Cn1ccc([C]=O)n1 + [NH2], 101.9
C-N: [CH3] + NC(=O)C1=N[N]C=C1, 95.3
C-H: [CH2]n1ccc(C(N)=O)n1 + [H], 94.3